Computed bonds broken and formed (gas phase, 298.15 K, bond dissociation enthalpies in kcal/mol, ±0.5 kcal/mol):

O=C(O)CNC(F)(F)F + O -> O=C(O)CNO + FC(F)F
Broken: N-C in O=C(O)CNC(F)(F)F 99.5, O-H in O 118.6
Formed: N-O in O=C(O)CNO 62.7, C-H in FC(F)F 106.6
ΔH = 218.1 - 169.3 = 48.8 kcal/mol